## Geometry and vibrations (calculated, gas phase, Å, at the energy minimum)

### C=CC/C=C/N[C@@H](C=C)c1ccc(C#N)cc1, C15H16N2

Frequencies (harmonic, cm-1): 24, 33, 49, 55, 70, 102, 115, 128, 132, 177, 216, 222, 278, 301, 322, 364, 394, 407, 430, 470, 502, 532, 551, 564, 617, 624, 649, 657, 721, 741, 777, 811, 840, 856, 873, 897, 935, 940, 948, 965, 973, 986, 996, 1005, 1020, 1022, 1039, 1082, 1121, 1141, 1154, 1191, 1202, 1219, 1237, 1260, 1282, 1303, 1319, 1321, 1328, 1339, 1342, 1376, 1382, 1443, 1456, 1458, 1481, 1503, 1543, 1616, 1658, 1689, 1690, 1722, 2280, 2953, 3020, 3064, 3140, 3150, 3155, 3162, 3168, 3174, 3176, 3198, 3209, 3212, 3234, 3245, 3590
Zero-point energy: 714 kJ/mol
Entropy at 298.15 K (vibrations below 60 cm^-1 counted as 60): 555.2 J/(mol K)
Rotational constants (GHz): 0.481, 0.306, 0.211

33
C15H16N2
C 0.4566 3.1012 0.3924
H -0.2036 5.0323 0.8714
C 1.5197 0.2278 1.4719
C -1.2354 0.4693 -1.6293
C -0.4606 4.0630 0.4713
C 0.8299 -3.4378 -3.3370
H 1.6532 -3.6780 -3.9939
H 0.3038 -0.8082 -0.9592
N 0.5956 -2.4429 5.3850
H -1.1933 -2.7062 -1.8725
C -0.8527 0.4526 1.8012
C 0.2947 0.7561 1.0727
H -1.4859 3.9137 0.1630
H -1.6675 -0.6158 3.4767
C 0.4538 -0.8957 3.3096
C 1.6078 -0.5938 2.5866
H -1.7795 -1.5830 -3.0924
H -1.2643 2.4489 -1.2987
H 2.4117 0.4509 0.9003
C 0.2264 -2.2512 -3.3804
N -1.0200 1.5924 -0.8280
H -2.0917 0.5729 -2.2856
H -1.8018 0.8567 1.4789
C 0.2326 1.7009 -0.1176
H 2.5571 -1.0073 2.8943
H 0.5723 -1.4999 -4.0825
H 0.5096 -4.2018 -2.6403
C 0.5323 -1.7516 4.4578
C -0.7790 -0.3716 2.9129
H 1.0731 1.4410 -0.7779
H 1.4612 3.2905 0.7514
C -0.5468 -0.6778 -1.6162
C -0.9093 -1.8474 -2.4859

### C=CC/C=C/N[C@@H](C=C)c1cccs1, C12H15NS

Frequencies (harmonic, cm-1): 26, 32, 56, 60, 69, 94, 104, 154, 173, 249, 259, 294, 348, 362, 376, 438, 477, 524, 533, 594, 633, 658, 672, 711, 737, 752, 779, 825, 842, 873, 898, 914, 931, 947, 948, 950, 977, 1016, 1021, 1059, 1066, 1084, 1101, 1146, 1163, 1207, 1222, 1240, 1263, 1290, 1306, 1313, 1320, 1326, 1333, 1356, 1401, 1455, 1458, 1474, 1480, 1494, 1581, 1688, 1692, 1724, 2976, 3023, 3068, 3139, 3139, 3144, 3151, 3164, 3165, 3206, 3223, 3234, 3239, 3252, 3556
Zero-point energy: 629 kJ/mol
Entropy at 298.15 K (vibrations below 60 cm^-1 counted as 60): 521.4 J/(mol K)
Rotational constants (GHz): 0.872, 0.298, 0.246

29
C12H15NS
C -0.7374 -0.7038 4.0936
C -0.3430 0.2302 -1.7380
H -1.7523 -0.6080 -3.9299
C -1.7665 0.4631 -3.7752
H -0.9877 -2.4853 2.9671
C -1.4020 -1.1385 5.1632
H 3.9575 2.6230 -1.1663
C 1.0980 0.6546 -1.7264
H 0.5178 -1.6325 2.6424
C 2.1517 0.0562 -2.3576
H -0.3679 -0.8280 -2.0304
H 4.3144 0.4653 -2.6202
C -0.5498 -1.4937 2.8307
C 3.3690 0.7763 -2.2039
H 0.6369 -0.4255 0.6245
C -1.1241 1.0189 -2.7508
C -0.4407 -0.3067 0.6383
H -1.9520 0.4241 -0.4729
S 1.5883 2.0990 -0.9304
H -1.8458 -2.1257 5.1828
H -1.1385 2.0923 -2.5993
C 3.2080 1.9058 -1.4551
H -2.3138 1.0625 -4.4877
H -1.5180 -0.5235 6.0437
C -1.1630 -0.8069 1.6453
H -2.2404 -0.6740 1.6535
H 2.0546 -0.8639 -2.9149
H -0.3096 0.2931 4.0973
N -0.9434 0.4518 -0.4236

### C=CC/C=C\N[C@@H](C=C)c1cccs1, C12H15NS

Frequencies (harmonic, cm-1): 32, 53, 55, 78, 83, 107, 146, 164, 202, 229, 262, 290, 353, 378, 426, 512, 542, 547, 574, 604, 623, 657, 662, 711, 723, 734, 764, 793, 841, 874, 879, 915, 945, 949, 953, 957, 985, 1002, 1022, 1026, 1053, 1063, 1090, 1097, 1158, 1169, 1198, 1225, 1246, 1281, 1304, 1321, 1324, 1339, 1356, 1395, 1422, 1443, 1446, 1474, 1486, 1502, 1570, 1687, 1692, 1710, 2994, 3030, 3062, 3137, 3149, 3154, 3168, 3171, 3203, 3204, 3222, 3237, 3251, 3253, 3531
Zero-point energy: 631 kJ/mol
Entropy at 298.15 K (vibrations below 60 cm^-1 counted as 60): 506.4 J/(mol K)
Rotational constants (GHz): 0.733, 0.539, 0.405

29
C12H15NS
H -2.2104 -0.9645 -0.7569
H -2.1158 -0.6267 2.6383
C 2.3891 0.5503 0.1492
C 0.0852 -1.8814 -0.1202
N -0.6978 -1.0125 0.6371
C 2.1195 -1.6773 1.3236
C -2.7568 0.2949 0.8577
H 1.8241 -2.9501 -0.4856
S -0.7530 2.3783 -0.2986
H -0.1395 -0.4031 1.2217
H 3.1941 0.1108 2.0226
C 2.6136 -0.2587 1.1834
C -0.0480 1.9011 -2.7063
H 2.7792 1.5578 0.1416
C 1.3493 -2.2237 0.1572
H -0.8186 -0.1737 -2.8286
H -0.4308 -2.3313 -0.9592
H 2.9786 -2.3197 1.5256
H 1.8136 0.2278 -0.7089
H -3.5967 0.4795 2.7709
H 0.3577 2.0184 -3.6991
H 1.5058 -1.7319 2.2310
C -1.7185 -0.2587 -0.0805
C -2.8224 0.0372 2.1617
C -0.6910 0.7222 -2.2385
C -0.0068 2.8798 -1.7548
H 0.4045 3.8715 -1.8377
H -3.4820 0.9565 0.3987
C -1.1262 0.8273 -0.9453